**Conformers, computed (gas phase, atoms numbered as in the SMILES, hydrogens last, from a machine-learned potential, ±0.004 eV)**

CNc1c([N+](=O)[O-])cc(O)c(N(C)C[N+](=O)[O-])c1C

conformer,shape,relative energy (eV)
1,C1-N2-C3-C4 113°; C3-C4-N5-O6 -155°; C8-C9-O10-H25 -150°; C9-C11-N12-C13 55°; C11-N12-C14-N15 89°; hydrogen bond N2-H···O7 1.91 Å; hydrogen bond O10-H···O16 1.88 Å,0.000
2,C1-N2-C3-C4 111°; C3-C4-N5-O6 -153°; C8-C9-O10-H25 -158°; C9-C11-N12-C13 71°; C11-N12-C14-N15 99°; hydrogen bond N2-H···O7 1.92 Å; hydrogen bond O10-H···O17 1.92 Å,0.016
3,C1-N2-C3-C4 110°; C3-C4-N5-O6 28°; C8-C9-O10-H25 -180°; C9-C11-N12-C13 -115°; C11-N12-C14-N15 -120°; hydrogen bond N2-H···O6 1.93 Å; hydrogen bond O10-H···O17 1.94 Å,0.043
4,C1-N2-C3-C4 112°; C3-C4-N5-O6 23°; C8-C9-O10-H25 -11°; C9-C11-N12-C13 46°; C11-N12-C14-N15 75°; hydrogen bond N2-H···O6 1.91 Å,0.192

C#Cc1cc(NC(=O)c2nncs2)c(OC)c(OC(F)(F)F)c1O

conformer,shape,relative energy (eV)
1,C4-C5-N6-C7 -3°; C5-N6-C7-O8 1°; N6-C7-C9-N10 2°; C5-C14-O15-C16 -107°; C14-C17-O18-C19 90°,0.000
2,C4-C5-N6-C7 -4°; C5-N6-C7-O8 0°; N6-C7-C9-N10 1°; C5-C14-O15-C16 -112°; C14-C17-O18-C19 -122°,0.012
3,C4-C5-N6-C7 13°; C5-N6-C7-O8 0°; N6-C7-C9-N10 -2°; C5-C14-O15-C16 79°; C14-C17-O18-C19 99°,0.025
4,C4-C5-N6-C7 17°; C5-N6-C7-O8 1°; N6-C7-C9-N10 -2°; C5-C14-O15-C16 75°; C14-C17-O18-C19 97°,0.099
5,C4-C5-N6-C7 15°; C5-N6-C7-O8 0°; N6-C7-C9-N10 -2°; C5-C14-O15-C16 79°; C14-C17-O18-C19 79°,0.107

C[S@@](=O)COC(=S)CS

conformer,shape,relative energy (eV)
1,C1-S2-C4-O5 60°; S2-C4-O5-C6 82°; C4-O5-C6-S7 6°; O5-C6-C8-S9 81°; C6-C8-S9-H17 65°,0.000
2,C1-S2-C4-O5 177°; S2-C4-O5-C6 -84°; C4-O5-C6-S7 -7°; O5-C6-C8-S9 -76°; C6-C8-S9-H17 61°,0.028
3,C1-S2-C4-O5 59°; S2-C4-O5-C6 81°; C4-O5-C6-S7 3°; O5-C6-C8-S9 65°; C6-C8-S9-H17 -75°,0.042
4,C1-S2-C4-O5 -179°; S2-C4-O5-C6 173°; C4-O5-C6-S7 7°; O5-C6-C8-S9 73°; C6-C8-S9-H17 -62°,0.062
5,C1-S2-C4-O5 178°; S2-C4-O5-C6 177°; C4-O5-C6-S7 0°; O5-C6-C8-S9 -87°; C6-C8-S9-H17 -66°,0.063

17
C[S@@](=O)COC(=S)CS conformer 1, 0.000 eV
C -0.64 -0.77 2.10
S -1.27 0.77 1.42
O -1.51 1.69 2.56
C 0.34 1.33 0.76
O 0.87 0.42 -0.19
C 0.42 0.47 -1.46
S -0.58 1.58 -2.08
C 0.97 -0.69 -2.22
S -0.02 -2.18 -1.88
H -1.48 -1.24 2.61
H 0.15 -0.54 2.81
H -0.29 -1.40 1.28
H 0.17 2.31 0.32
H 1.04 1.37 1.59
H 0.98 -0.48 -3.28
H 1.98 -0.93 -1.88
H -1.14 -1.71 -2.45

17
C[S@@](=O)COC(=S)CS conformer 2, 0.028 eV
C -0.07 -1.55 -2.61
S -0.78 -0.47 -1.36
O -2.03 -1.11 -0.89
C 0.48 -0.89 -0.12
O 0.25 -0.11 1.04
C 0.74 1.14 1.08
S 1.73 1.82 -0.02
C 0.21 1.82 2.30
S -1.52 2.32 2.04
H 0.89 -1.16 -2.92
H 0.02 -2.56 -2.21
H -0.76 -1.55 -3.45
H 0.31 -1.93 0.17
H 1.48 -0.72 -0.52
H 0.77 2.73 2.48
H 0.29 1.16 3.16
H -1.99 1.08 1.85

17
C[S@@](=O)COC(=S)CS conformer 3, 0.042 eV
C -1.90 1.27 0.20
S -2.05 -0.52 0.25
O -3.29 -0.88 -0.47
C -0.75 -0.84 -0.99
O 0.51 -0.32 -0.63
C 1.28 -1.01 0.23
S 0.93 -2.46 0.87
C 2.53 -0.24 0.52
S 2.20 1.32 1.38
H -0.90 1.55 0.55
H -2.08 1.61 -0.82
H -2.66 1.67 0.87
H -0.72 -1.92 -1.13
H -1.06 -0.33 -1.90
H 3.06 -0.03 -0.41
H 3.17 -0.82 1.17
H 1.72 1.98 0.32

17
C[S@@](=O)COC(=S)CS conformer 4, 0.062 eV
C -1.10 -2.43 1.78
S -1.27 -1.55 0.22
O -2.40 -0.61 0.37
C 0.25 -0.59 0.46
O 0.33 0.23 -0.69
C 1.30 1.16 -0.72
S 2.48 1.32 0.38
C 1.09 2.04 -1.91
S -0.33 3.15 -1.65
H -1.98 -3.05 1.88
H -1.06 -1.70 2.59
H -0.20 -3.04 1.76
H 0.14 0.02 1.36
H 1.11 -1.25 0.54
H 1.95 2.68 -2.05
H 0.92 1.44 -2.80
H -1.24 2.18 -1.53

COc1ccc(COC(=S)C[S@@](C)=O)cc1

conformer,shape,relative energy (eV)
1,C1-O2-C3-C4 -1°; C5-C6-C7-O8 63°; C6-C7-O8-C9 81°; C7-O8-C9-S10 10°; O8-C9-C11-S12 63°,0.000
2,C1-O2-C3-C4 -1°; C5-C6-C7-O8 40°; C6-C7-O8-C9 75°; C7-O8-C9-S10 6°; O8-C9-C11-S12 90°,0.052
3,C1-O2-C3-C4 1°; C5-C6-C7-O8 130°; C6-C7-O8-C9 165°; C7-O8-C9-S10 8°; O8-C9-C11-S12 91°,0.054
4,C1-O2-C3-C4 -179°; C5-C6-C7-O8 41°; C6-C7-O8-C9 74°; C7-O8-C9-S10 6°; O8-C9-C11-S12 88°,0.060
5,C1-O2-C3-C4 -1°; C5-C6-C7-O8 109°; C6-C7-O8-C9 161°; C7-O8-C9-S10 9°; O8-C9-C11-S12 66°,0.067